# Heats of reaction (calculated, isolated molecules, 298.15 K, ±1.7 to 4 kJ/mol)

reaction: reaction enthalpy (kJ/mol)
NC(=O)CO + O ⇌ N + O=C(O)CO: 7.7
NC(=O)CO + C ⇌ CCO + NC=O: 39.5
C#Cc1cc(C2CC2)nc(C(C)C)n1 + ClCl ⇌ C#Cc1nc(C(C)C)nc(C2CC2)c1Cl + Cl: -112.0
C#Cc1cc(C2CC2)nc(C(C)C)n1 + C ⇌ C#Cc1cc(C2CC2)nc(C)n1 + CCC: 17.8
CCc1c[nH]c(C(C)=O)n1 + CN ⇌ CCc1c[nH]c(C(C)=NC)n1 + O: -8.4
CCc1c[nH]c(C(C)=O)n1 + ClCl ⇌ CCc1nc(C(C)=O)[nH]c1Cl + Cl: -110.5
OC=CF + BrBr ⇌ OC(Br)C(F)Br: -111.0
OC=CF + Cl ⇌ OCC(F)Cl: -60.3
CC(=O)OCC(=O)NCS + ClCl ⇌ CC(=O)OCC(=O)NC(S)Cl + Cl: -107.8
CC(=O)OCC(=O)NCS + O ⇌ CC(=O)OCC(=O)O + NCS: 27.0
C1CC2SCCC2O1 + ClCl ⇌ ClC12CCSC1CCO2 + Cl: -143.6
C1CC2SCCC2O1 + ClCl ⇌ ClC1CC2SCCC2O1 + Cl: -143.4
CCOc1nnsc1S + ClCl ⇌ Sc1snnc1OCCCl + Cl: -112.1
CCOc1nnsc1S + ClCl ⇌ CC(Cl)Oc1nnsc1S + Cl: -132.2
O=C(O)c1cnc(O)cn1 + CN ⇌ CNC(=O)c1cnc(O)cn1 + O: -42.7
O=C(O)c1cnc(O)cn1 + CO ⇌ COC(=O)c1cnc(O)cn1 + O: -12.8
O=C(Cc1ccncc1)CC(O)S + ClCl ⇌ O=C(Cc1ccncc1)C(Cl)C(O)S + Cl: -108.5
O=C(Cc1ccncc1)CC(O)S + ClCl ⇌ O=C(Cc1ccncc1Cl)CC(O)S + Cl: -123.2
C#Cc1ccncc1N + O[N+](=O)[O-] ⇌ C#Cc1cc([N+](=O)[O-])ncc1N + O: -124.4
C#Cc1ccncc1N + O[N+](=O)[O-] ⇌ C#Cc1c(N)cncc1[N+](=O)[O-] + O: -102.9
CSC1CCN(F)CC1 + OO ⇌ CS(=O)C1CCN(F)CC1 + O: -217.1
CSC1CCN(F)CC1 + ClCl ⇌ CSC1(Cl)CCN(F)CC1 + Cl: -130.9
CC(=O)C(C)(C)CC=O + NO ⇌ CC(=NO)C(C)(C)CC=O + O: -36.5
CC(=O)C(C)(C)CC=O + C ⇌ CC(C)=O + CC(C)CC=O: 17.6